Reaction enthalpies from bond strengths (calculated, gas phase, 298.15 K, bond dissociation enthalpies in kJ/mol, from a machine-learned potential, ±2 kJ/mol)

CC(=O)CC=NOC(=O)Cc1cccs1 + hydrogen chloride, Cl -> CC(=O)CC=NOC(=O)Cc1ccc(Cl)s1 + hydrogen, [H][H]
Broken: C-H in CC(=O)CC=NOC(=O)Cc1cccs1 491.5, Cl-H in hydrogen chloride, Cl 431.1
Formed: C-Cl in CC(=O)CC=NOC(=O)Cc1ccc(Cl)s1 404.0, H-H in hydrogen, [H][H] 435.4
ΔH = 922.6 - 839.4 = 83.2 kJ/mol

NC(=S)CCc1ccccc1 + hydrogen sulfide, S -> S=C(S)CCc1ccccc1 + ammonia, N
Broken: C-N in NC(=S)CCc1ccccc1 413.4, S-H in hydrogen sulfide, S 380.5
Formed: C-S in S=C(S)CCc1ccccc1 310.5, N-H in ammonia, N 448.6
ΔH = 793.9 - 759.1 = 34.8 kJ/mol

COCC(F)(F)F + hydrogen bromide, Br -> FC(F)(F)COCBr + hydrogen, [H][H]
Broken: C-H in COCC(F)(F)F 407.5, Br-H in hydrogen bromide, Br 364.7
Formed: C-Br in FC(F)(F)COCBr 289.5, H-H in hydrogen, [H][H] 435.4
ΔH = 772.2 - 724.9 = 47.3 kJ/mol